Computed conformers (gas phase, atoms numbered as in the SMILES, hydrogens last, ±0.004 eV):

C=C[C@H]1SCS[C@H](C(F)(F)F)[C@@]1(O)C=O

conformer: shape, relative energy (eV)
1: C1-C2-C3-S4 120°; S6-C7-C8-F9 50°; C7-C12-O13-H23 127°; C7-C12-C14-O15 -122°; C2 on C3 equatorial; C8 on C7 axial; O13 on C12 equatorial; C14 on C12 axial; hydrogen bond O13-H···O15 1.96 Å, 0.000
2: C1-C2-C3-S4 -14°; S6-C7-C8-F9 165°; C7-C12-O13-H23 107°; C7-C12-C14-O15 -105°; C2 on C3 equatorial; C8 on C7 axial; O13 on C12 equatorial; C14 on C12 axial; hydrogen bond O13-H···O15 1.96 Å, 0.006
3: C1-C2-C3-S4 120°; S6-C7-C8-F9 -57°; C7-C12-O13-H23 129°; C7-C12-C14-O15 -134°; hydrogen bond O13-H···O15 1.99 Å, 0.032
4: C1-C2-C3-S4 105°; S6-C7-C8-F9 -46°; C7-C12-O13-H23 -68°; C7-C12-C14-O15 50°; C2 on C3 axial; C8 on C7 equatorial; O13 on C12 axial; C14 on C12 equatorial, 0.065
5: C1-C2-C3-S4 -123°; S6-C7-C8-F9 47°; C7-C12-O13-H23 91°; C7-C12-C14-O15 -95°; C2 on C3 equatorial; C8 on C7 axial; O13 on C12 equatorial; C14 on C12 axial; hydrogen bond O13-H···O15 2.04 Å, 0.096

C=C[C@H]1SCS[C@@H](C(F)(F)F)[C@@]1(O)C=O

1: C1-C2-C3-S4 119°; S6-C7-C8-F9 -39°; C7-C12-O13-H23 139°; C7-C12-C14-O15 -134°; C2 on C3 equatorial; C8 on C7 equatorial; O13 on C12 equatorial; C14 on C12 axial; hydrogen bond O13-H···O15 2.01 Å, 0.000
2: C1-C2-C3-S4 18°; S6-C7-C8-F9 174°; C7-C12-O13-H23 -75°; C7-C12-C14-O15 135°; C2 on C3 axial; C8 on C7 axial; O13 on C12 axial; C14 on C12 equatorial, 0.053
3: C1-C2-C3-S4 127°; S6-C7-C8-F9 48°; C7-C12-O13-H23 -74°; C7-C12-C14-O15 145°; C2 on C3 axial; C8 on C7 axial; O13 on C12 axial; C14 on C12 equatorial, 0.100
4: C1-C2-C3-S4 119°; S6-C7-C8-F9 173°; C7-C12-O13-H23 120°; C7-C12-C14-O15 -123°; hydrogen bond O13-H···O15 1.99 Å, 0.121
5: C1-C2-C3-S4 -120°; S6-C7-C8-F9 60°; C7-C12-O13-H23 106°; C7-C12-C14-O15 -112°; C2 on C3 equatorial; C8 on C7 equatorial; O13 on C12 equatorial; C14 on C12 axial; hydrogen bond O13-H···O15 2.04 Å, 0.128

C=C[C@H]1Sc2c(OC)cccc21

1: C1-C2-C3-S4 125°; C5-C6-O7-C8 -1°, 0.000
2: C1-C2-C3-S4 125°; C5-C6-O7-C8 179°, 0.005
3: C1-C2-C3-S4 -106°; C5-C6-O7-C8 2°, 0.042

C=C[C@H]1c2[nH]c(C(N)=O)nc2[C@H]1C(F)F

1: C1-C2-C3-C4 5°; N5-C6-C7-N8 180°; C6-C7-N8-H21 -1°; C11-C12-C13-F14 170°, 0.000
2: C1-C2-C3-C4 133°; N5-C6-C7-N8 180°; C6-C7-N8-H21 -1°; C11-C12-C13-F14 49°, 0.075
3: C1-C2-C3-C4 3°; N5-C6-C7-N8 180°; C6-C7-N8-H21 -1°; C11-C12-C13-F14 -83°, 0.107

C=C[C@H]1c2[nH]c(C(N)=O)nc2[C@@H]1C(F)F

1: C1-C2-C3-C4 5°; N5-C6-C7-N8 180°; C6-C7-N8-H21 1°; C11-C12-C13-F14 -168°, 0.000
2: C1-C2-C3-C4 134°; N5-C6-C7-N8 -180°; C6-C7-N8-H21 179°; C11-C12-C13-F14 -168°, 0.018
3: C1-C2-C3-C4 134°; N5-C6-C7-N8 180°; C6-C7-N8-H21 1°; C11-C12-C13-F14 75°, 0.024
4: C1-C2-C3-C4 135°; N5-C6-C7-N8 -179°; C6-C7-N8-H21 180°; C11-C12-C13-F14 -44°, 0.052
5: C1-C2-C3-C4 4°; N5-C6-C7-N8 180°; C6-C7-N8-H21 178°; C11-C12-C13-F14 72°, 0.056

C=C[C@H]1c2c(SC)csc2C[C@H](C[C@H]2NC[C@@H](Cl)C[C@H]2Br)[C@@H]1SC

1: C1-C2-C3-C4 127°; C4-C5-S6-C7 93°; C11-C12-C13-C14 175°; C12-C13-C14-N15 -180°; C12-C22-S23-C24 97°; C13 on C14 equatorial; Cl18 on C17 axial; Br21 on C20 axial, 0.000
2: C1-C2-C3-C4 -16°; C4-C5-S6-C7 -87°; C11-C12-C13-C14 176°; C12-C13-C14-N15 -178°; C12-C22-S23-C24 -88°; C13 on C14 equatorial; Cl18 on C17 axial; Br21 on C20 axial, 0.013
3: C1-C2-C3-C4 126°; C4-C5-S6-C7 93°; C11-C12-C13-C14 56°; C12-C13-C14-N15 56°; C12-C22-S23-C24 160°; C13 on C14 equatorial; Cl18 on C17 axial; Br21 on C20 axial, 0.016
4: C1-C2-C3-C4 -14°; C4-C5-S6-C7 -91°; C11-C12-C13-C14 172°; C12-C13-C14-N15 80°; C12-C22-S23-C24 -89°; C13 on C14 equatorial; Cl18 on C17 axial; Br21 on C20 axial, 0.053
5: C1-C2-C3-C4 -11°; C4-C5-S6-C7 -172°; C11-C12-C13-C14 -41°; C12-C13-C14-N15 85°; C12-C22-S23-C24 -87°; C13 on C14 equatorial; Cl18 on C17 axial; Br21 on C20 axial, 0.092